# Computed geometry and vibrations (isolated molecules, Å, at the energy minimum)

## C[Si](C)(C)CC[C@H](Cl)C(N)=O, C7H16ClNOSi

Harmonic vibrations (cm^-1): 18, 40, 47, 87, 98, 131, 146, 162, 165, 190, 191, 232, 233, 258, 290, 299, 306, 411, 451, 524, 605, 635, 652, 675, 693, 702, 708, 717, 765, 776, 810, 842, 862, 867, 888, 958, 986, 1085, 1107, 1179, 1196, 1256, 1288, 1290, 1294, 1297, 1336, 1375, 1405, 1456, 1459, 1460, 1462, 1472, 1473, 1476, 1480, 1615, 1758, 3014, 3026, 3026, 3027, 3048, 3062, 3098, 3108, 3108, 3109, 3110, 3110, 3111, 3113, 3606, 3745
Zero-point energy: 140.2 kcal/mol
Entropy at 298.15 K (vibrations below 60 cm^-1 counted as 60): 527.4 J/(mol K)
Rotational constants (GHz): 1.189, 0.420, 0.372

27
C[Si](C)(C)CC[C@H](Cl)C(N)=O C7H16ClNOSi
C 2.594 -0.182 -1.567
Si 0.926 0.584 -1.223
C 1.112 2.431 -0.997
C -0.241 0.236 -2.640
C 0.243 -0.164 0.359
C -1.105 0.410 0.785
C -1.662 -0.190 2.072
Cl -0.618 0.241 3.471
C -1.878 -1.691 1.908
N -1.203 -2.528 2.719
O -2.642 -2.063 1.036
H 3.288 0.006 -0.746
H 2.512 -1.262 -1.693
H 3.037 0.227 -2.477
H 1.743 2.660 -0.136
H 1.571 2.888 -1.876
H 0.147 2.915 -0.842
H -1.220 0.687 -2.473
H -0.389 -0.837 -2.771
H 0.152 0.636 -3.576
H 0.979 -0.012 1.155
H 0.154 -1.246 0.217
H -1.858 0.216 0.018
H -1.042 1.490 0.921
H -2.634 0.240 2.298
H -0.605 -2.180 3.443
H -1.360 -3.513 2.614

## C[Si](C)(C)CC[C@H](Cl)C1CC1, C9H19ClSi

Harmonic vibrations (cm^-1): 20, 40, 70, 84, 113, 147, 150, 156, 164, 168, 190, 196, 227, 235, 273, 292, 374, 402, 480, 614, 649, 675, 680, 699, 704, 717, 773, 776, 790, 836, 857, 861, 874, 889, 932, 949, 972, 1046, 1054, 1072, 1077, 1134, 1154, 1167, 1200, 1222, 1223, 1269, 1288, 1289, 1296, 1299, 1334, 1379, 1433, 1456, 1459, 1461, 1462, 1472, 1473, 1475, 1477, 1483, 1519, 3008, 3020, 3024, 3026, 3026, 3055, 3066, 3078, 3106, 3107, 3108, 3109, 3110, 3110, 3142, 3149, 3168, 3230, 3244
Zero-point energy: 162.4 kcal/mol
Entropy at 298.15 K (vibrations below 60 cm^-1 counted as 60): 525.9 J/(mol K)
Rotational constants (GHz): 1.333, 0.360, 0.317

30
C[Si](C)(C)CC[C@H](Cl)C1CC1 C9H19ClSi
C 0.500 -2.858 -0.339
Si -1.130 -1.954 -0.176
C -2.301 -2.962 0.874
C -1.867 -1.692 -1.874
C -0.846 -0.295 0.653
C 0.086 0.641 -0.111
C 0.361 1.964 0.584
Cl -1.178 2.894 0.761
C 1.362 2.808 -0.140
C 2.819 2.558 0.138
C 2.158 3.819 0.624
H 0.360 -3.841 -0.791
H 1.203 -2.306 -0.965
H 0.967 -3.004 0.637
H -2.502 -3.933 0.418
H -1.886 -3.141 1.867
H -3.256 -2.450 1.000
H -2.076 -2.648 -2.358
H -2.804 -1.136 -1.816
H -1.189 -1.136 -2.523
H -0.444 -0.473 1.656
H -1.813 0.195 0.797
H -0.313 0.855 -1.106
H 1.061 0.166 -0.258
H 0.698 1.788 1.606
H 1.090 3.060 -1.156
H 3.063 1.805 0.874
H 3.511 2.627 -0.687
H 1.956 3.904 1.682
H 2.407 4.746 0.132

## C[Si](C)(C)CC[C@H](Cl)[C@@H]1CO1, C8H17ClOSi

Harmonic vibrations (cm^-1): 18, 44, 68, 77, 109, 143, 152, 160, 163, 167, 189, 210, 228, 235, 285, 322, 364, 425, 554, 617, 653, 675, 698, 701, 708, 720, 775, 786, 828, 857, 861, 876, 886, 947, 976, 998, 1064, 1088, 1120, 1162, 1169, 1192, 1204, 1265, 1288, 1289, 1296, 1302, 1328, 1334, 1399, 1445, 1457, 1459, 1460, 1462, 1472, 1473, 1477, 1490, 1537, 3010, 3025, 3026, 3027, 3032, 3059, 3075, 3089, 3107, 3108, 3109, 3109, 3111, 3112, 3126, 3145, 3221
Zero-point energy: 147.5 kcal/mol
Entropy at 298.15 K (vibrations below 60 cm^-1 counted as 60): 522.7 J/(mol K)
Rotational constants (GHz): 1.201, 0.396, 0.341

28
C[Si](C)(C)CC[C@H](Cl)[C@@H]1CO1 C8H17ClOSi
C -1.320 0.375 -2.333
Si -0.501 1.467 -1.055
C 1.286 1.745 -1.529
C -1.397 3.103 -0.957
C -0.578 0.634 0.627
C 0.189 -0.683 0.713
C 0.080 -1.352 2.070
Cl 0.954 -0.395 3.318
C 0.619 -2.756 2.147
C 1.612 -3.281 1.216
O 0.226 -3.631 1.091
H -2.367 0.195 -2.085
H -0.824 -0.594 -2.409
H -1.287 0.840 -3.319
H 1.806 0.800 -1.693
H 1.358 2.323 -2.451
H 1.823 2.291 -0.751
H -2.441 2.963 -0.674
H -1.379 3.616 -1.919
H -0.937 3.762 -0.219
H -0.194 1.330 1.378
H -1.630 0.462 0.879
H 1.244 -0.518 0.486
H -0.196 -1.398 -0.019
H -0.960 -1.358 2.395
H 0.565 -3.200 3.135
H 1.992 -2.651 0.423
H 2.256 -4.088 1.536

## C[Si](C)(C)CC[C@H](Cl)CCO, C8H19ClOSi

Harmonic vibrations (cm^-1): 29, 42, 51, 68, 125, 132, 150, 158, 169, 182, 198, 206, 219, 231, 244, 256, 284, 369, 392, 478, 521, 588, 619, 674, 679, 681, 702, 706, 766, 801, 843, 862, 864, 879, 928, 944, 981, 1069, 1089, 1098, 1124, 1160, 1176, 1217, 1266, 1285, 1288, 1292, 1296, 1302, 1327, 1353, 1389, 1412, 1451, 1456, 1457, 1459, 1460, 1466, 1472, 1472, 1476, 1488, 1528, 3016, 3022, 3022, 3023, 3025, 3027, 3037, 3058, 3071, 3073, 3091, 3104, 3105, 3106, 3108, 3110, 3116, 3126, 3865
Zero-point energy: 162.2 kcal/mol
Entropy at 298.15 K (vibrations below 60 cm^-1 counted as 60): 535.9 J/(mol K)
Rotational constants (GHz): 1.207, 0.435, 0.403

30
C[Si](C)(C)CC[C@H](Cl)CCO C8H19ClOSi
C 3.717 -0.505 -0.334
Si 1.860 -0.520 -0.118
C 1.427 -1.276 1.538
C 1.114 -1.543 -1.495
C 1.266 1.268 -0.162
C -0.102 1.563 0.454
C -1.268 0.820 -0.171
Cl -1.392 1.245 -1.921
C -2.584 1.128 0.518
C -3.743 0.298 0.016
O -3.424 -1.069 0.257
H 4.205 0.061 0.460
H 4.122 -1.518 -0.320
H 3.996 -0.050 -1.286
H 1.851 -2.278 1.627
H 1.819 -0.677 2.362
H 0.347 -1.365 1.674
H 1.569 -2.535 -1.513
H 1.293 -1.076 -2.464
H 0.037 -1.674 -1.390
H 1.288 1.621 -1.196
H 2.015 1.860 0.373
H -0.318 2.634 0.412
H -0.094 1.284 1.512
H -1.099 -0.254 -0.160
H -2.817 2.188 0.405
H -2.448 0.926 1.584
H -3.897 0.477 -1.049
H -4.653 0.580 0.552
H -4.087 -1.615 -0.166

## C[Si](C)(C)CC[C@H](Cl)[N+](=O)[O-], C6H14ClNO2Si

Harmonic vibrations (cm^-1): 20, 40, 46, 75, 104, 146, 159, 164, 166, 172, 190, 215, 229, 236, 290, 319, 355, 506, 614, 641, 666, 677, 697, 707, 709, 720, 773, 785, 855, 861, 870, 886, 895, 971, 1043, 1069, 1184, 1208, 1277, 1291, 1292, 1299, 1303, 1341, 1371, 1394, 1456, 1459, 1460, 1461, 1472, 1473, 1477, 1484, 1626, 3015, 3026, 3028, 3028, 3059, 3062, 3108, 3109, 3111, 3111, 3112, 3113, 3113, 3159
Zero-point energy: 124.9 kcal/mol
Entropy at 298.15 K (vibrations below 60 cm^-1 counted as 60): 519.4 J/(mol K)
Rotational constants (GHz): 1.311, 0.390, 0.352

25
C[Si](C)(C)CC[C@H](Cl)[N+](=O)[O-] C6H14ClNO2Si
C -1.966 -0.979 -0.927
Si -0.312 -1.306 -0.125
C -0.562 -1.874 1.638
C 0.629 -2.599 -1.087
C 0.694 0.286 -0.129
C 0.057 1.412 0.683
C 0.889 2.674 0.667
Cl 0.136 3.979 1.586
N 1.061 3.151 -0.757
O 2.209 3.285 -1.148
O 0.053 3.332 -1.414
H -1.842 -0.616 -1.948
H -2.564 -1.890 -0.968
H -2.541 -0.233 -0.377
H -1.107 -2.818 1.664
H 0.392 -2.029 2.146
H -1.137 -1.149 2.216
H 0.083 -3.543 -1.112
H 0.792 -2.282 -2.118
H 1.605 -2.791 -0.639
H 1.698 0.070 0.251
H 0.819 0.598 -1.171
H -0.934 1.663 0.306
H -0.051 1.126 1.730
H 1.898 2.534 1.037

## C[Si](C)(C)CC[C@H](Cl)c1ccc([N+](=O)[O-])cc1, C12H18ClNO2Si

Harmonic vibrations (cm^-1): 14, 22, 24, 53, 62, 76, 106, 133, 145, 160, 163, 164, 176, 190, 196, 211, 237, 260, 286, 313, 361, 388, 416, 470, 525, 538, 610, 632, 643, 656, 676, 695, 702, 706, 710, 750, 770, 775, 796, 819, 850, 858, 863, 871, 879, 885, 952, 984, 997, 1034, 1039, 1054, 1118, 1134, 1156, 1193, 1198, 1228, 1260, 1290, 1290, 1295, 1298, 1329, 1345, 1358, 1378, 1388, 1451, 1455, 1459, 1460, 1461, 1472, 1473, 1478, 1495, 1535, 1587, 1651, 1657, 3007, 3026, 3026, 3027, 3042, 3053, 3087, 3103, 3108, 3109, 3109, 3110, 3111, 3112, 3188, 3196, 3235, 3236
Zero-point energy: 175.4 kcal/mol
Entropy at 298.15 K (vibrations below 60 cm^-1 counted as 60): 612.4 J/(mol K)
Rotational constants (GHz): 0.491, 0.186, 0.153

35
C[Si](C)(C)CC[C@H](Cl)c1ccc([N+](=O)[O-])cc1 C12H18ClNO2Si
C -3.052 0.986 0.147
Si -2.518 -0.717 0.702
C -3.176 -1.056 2.418
C -3.151 -2.006 -0.491
C -0.639 -0.795 0.721
C 0.017 0.240 1.634
C 1.538 0.152 1.604
Cl 2.222 1.312 2.802
C 2.119 0.425 0.245
C 2.787 -0.588 -0.438
C 3.284 -0.375 -1.718
C 3.098 0.868 -2.296
N 3.612 1.102 -3.652
O 3.411 2.199 -4.151
O 4.205 0.184 -4.198
C 2.441 1.901 -1.641
C 1.955 1.670 -0.365
H -2.650 1.223 -0.839
H -4.139 1.054 0.088
H -2.713 1.758 0.840
H -4.267 -1.028 2.426
H -2.824 -0.315 3.137
H -2.867 -2.040 2.773
H -2.836 -3.007 -0.192
H -2.777 -1.826 -1.500
H -4.241 -2.000 -0.535
H -0.335 -1.802 1.024
H -0.284 -0.665 -0.306
H -0.275 1.252 1.343
H -0.306 0.102 2.667
H 1.858 -0.830 1.944
H 2.920 -1.552 0.032
H 3.804 -1.147 -2.263
H 2.324 2.854 -2.131
H 1.454 2.466 0.169